# Bond strengths of CSc1cccc(CCCN)c1, computed (gas phase, 298.15 K, from a machine-learned potential, ±0.02 eV)

bond	radicals formed	bond dissociation enthalpy (eV)
C-S	methyl radical, [CH3] + NCCCc1cccc([S])c1	2.858
C-S	C[S] + NCCCc1c[c]ccc1	3.699
C-C	CSc1c[c]ccc1 + [CH2]CCN	4.443
C-C	[CH2]c1cccc(SC)c1 + [CH2]CN	3.348
C-C	[CH2]Cc1cccc(SC)c1 + [CH2]N	3.564
C-N	[CH2]CCc1cccc(SC)c1 + amino radical, [NH2]	3.699
C-H	[CH2]Sc1cccc(CCCN)c1 + hydrogen atom, [H]	4.025
C-H	CSc1[c]ccc(CCCN)c1 + hydrogen atom, [H]	4.835
C-H	CSc1c[c]cc(CCCN)c1 + hydrogen atom, [H]	4.864
C-H	CSc1cc[c]c(CCCN)c1 + hydrogen atom, [H]	4.852
C-H	CSc1cccc([CH]CCN)c1 + hydrogen atom, [H]	3.818
C-H	CSc1cccc(C[CH]CN)c1 + hydrogen atom, [H]	4.256
C-H	CSc1cccc(CC[CH]N)c1 + hydrogen atom, [H]	3.946
N-H	CSc1cccc(CCC[NH])c1 + hydrogen atom, [H]	4.302
C-H	CSc1[c]c(CCCN)ccc1 + hydrogen atom, [H]	4.813